Bonds broken and formed (computed, gas phase, 298.15 K, bond dissociation enthalpies in kcal/mol, machine-learned potential, ±0.5 kcal/mol)

NCCC(=O)O + O (water) → NC(O)CC(=O)O + [H][H] (hydrogen)
Broken: C-H in NCCC(=O)O 92.2, O-H in O (water) 118.6
Formed: C-O in NC(O)CC(=O)O 95.1, H-H in [H][H] (hydrogen) 104.1
ΔH = 210.8 - 199.2 = 11.6 kcal/mol

N=C(CC(F)(F)F)OCN + N (ammonia) → NC(F)(F)F + CC(=N)OCN
Broken: C-C in N=C(CC(F)(F)F)OCN 92.1, N-H in N (ammonia) 107.2
Formed: C-N in NC(F)(F)F 104.3, C-H in CC(=N)OCN 96.2
ΔH = 199.3 - 200.5 = -1.2 kcal/mol